## Calculated conformers (isolated molecules, atoms numbered as in the SMILES, hydrogens last, ±0.4 kJ/mol)

### CC(=O)[C@H]1CC[C@@H]([S@](C)=O)C1

conformer: shape | ΔE (kJ/mol)
- 1: C1-C2-C4-C5 -170°; C6-C7-S8-C9 -74° | 0.00
- 2: C1-C2-C4-C5 37°; C6-C7-S8-C9 164° | 1.46
- 3: C1-C2-C4-C5 54°; C6-C7-S8-C9 178° | 2.08
- 4: C1-C2-C4-C5 172°; C6-C7-S8-C9 -177° | 4.23
- 5: C1-C2-C4-C5 169°; C6-C7-S8-C9 -68° | 4.92

### CC(=O)[C@H]1CC[C@H](c2ccc(C#N)cc2)C1

- 1: C1-C2-C4-C5 76°; C6-C7-C8-C9 -56° | 0.00
- 2: C1-C2-C4-C5 79°; C6-C7-C8-C9 -60° | 0.08
- 3: C1-C2-C4-C5 155°; C6-C7-C8-C9 -61° | 0.46
- 4: C1-C2-C4-C5 75°; C6-C7-C8-C9 178° | 1.56

### CC(=O)[C@H]1CC[C@@H](c2ccc(C#N)cc2)C1

- 1: C1-C2-C4-C5 86°; C6-C7-C8-C9 -115° | 0.00
- 2: C1-C2-C4-C5 166°; C6-C7-C8-C9 -121° | 5.00
- 3: C1-C2-C4-C5 162°; C6-C7-C8-C9 -121° | 5.98

### CC(=O)[C@H]1CC[C@H](c2ccc(Cl)cc2)C1

- 1: C1-C2-C4-C5 76°; C6-C7-C8-C9 -56° | 0.00
- 2: C1-C2-C4-C5 77°; C6-C7-C8-C9 -58° | 0.00
- 3: C1-C2-C4-C5 158°; C6-C7-C8-C9 -57° | 0.02
- 4: C1-C2-C4-C5 83°; C6-C7-C8-C9 -53° | 2.86